**Geometry of OCCc1ccnc(C[C@]2(OC(F)(F)F)CNCN2)c1, C12H16F3N3O2, calculated (gas phase, Å, at the energy minimum)**

36
OCCc1ccnc(C[C@]2(OC(F)(F)F)CNCN2)c1
O -1.99 2.33 3.54
C -3.06 1.41 3.36
C -2.61 0.11 2.69
C -2.11 0.33 1.29
C -2.97 0.26 0.20
C -2.46 0.49 -1.07
N -1.18 0.77 -1.32
C -0.35 0.84 -0.27
C 1.09 1.12 -0.59
C 1.82 -0.11 -1.10
O 1.93 -1.00 0.10
C 1.44 -2.23 0.08
F 1.66 -2.77 1.28
F 0.13 -2.30 -0.14
F 2.03 -3.04 -0.82
C 3.26 0.16 -1.56
N 3.52 -0.86 -2.57
C 2.24 -1.00 -3.24
N 1.22 -0.75 -2.21
C -0.78 0.63 1.04
H -1.41 1.98 4.21
H -3.54 1.18 4.31
H -3.78 1.92 2.72
H -3.46 -0.58 2.67
H -1.83 -0.35 3.30
H -4.02 0.03 0.33
H -3.11 0.43 -1.93
H 1.13 1.89 -1.37
H 1.61 1.49 0.29
H 3.30 1.14 -2.03
H 3.98 0.12 -0.75
H 3.72 -1.73 -2.09
H 2.14 -2.01 -3.65
H 2.17 -0.27 -4.05
H 0.35 -0.33 -2.50
H -0.06 0.68 1.85

Rotational constants (GHz): 0.609, 0.210, 0.192